Calculated effects of one substituent (isolated molecules, 298.15 K, machine-learned potential, ±0.02 eV)

**Deprotonation enthalpy**

substituent: molecule | product | deprotonation enthalpy (eV)
- methylsulfonyl: CS(=O)(=O)CC(=O)OC(=O)CCCl | CS(=O)(=O)[CH-]C(=O)OC(=O)CCCl | 14.128
- fluoromethyl: O=C(CCF)OC(=O)CCCl | O=C([CH-]CF)OC(=O)CCCl | 14.683
- chloro: O=C(CCl)OC(=O)CCCl | O=C([CH-]Cl)OC(=O)CCCl | 14.911
- propargyl: C#CCCC(=O)OC(=O)CCCl | C#CC[CH-]C(=O)OC(=O)CCCl | 14.981
- cyclopropyl: O=C(CCCl)OC(=O)CC1CC1 | O=C([CH-]C1CC1)OC(=O)CCCl | 15.024
- H: CC(=O)OC(=O)CCCl | [CH2-]C(=O)OC(=O)CCCl | 15.279

**Proton affinity**

substituent: molecule | product | proton affinity (eV)
- chloro: NCC(=O)OCCl | NCC(=[OH+])OCCl | 8.845
- H: COC(=O)CN | COC(=[OH+])CN | 9.017
- methoxycarbonyl: COC(=O)COC(=O)CN | COC(=O)COC(=[OH+])CN | 9.095
- methyl: CCOC(=O)CN | CCOC(=[OH+])CN | 9.130
- vinyl: C=CCOC(=O)CN | C=CCOC(=[OH+])CN | 9.143
- hydroxymethyl: NCC(=O)OCCO | NCC(=[OH+])OCCO | 9.179
- isopropyl: CC(C)COC(=O)CN | CC(C)COC(=[OH+])CN | 9.182
- cyclopropyl: NCC(=O)OCC1CC1 | NCC(=[OH+])OCC1CC1 | 9.201
- phenyl: NCC(=O)OCc1ccccc1 | NCC(=[OH+])OCc1ccccc1 | 9.213
- acetamido: CC(=O)NCOC(=O)CN | CC(=O)NCOC(=[OH+])CN | 9.251
- carboxymethyl: NCC(=O)OCCC(=O)O | NCC(=[OH+])OCCC(=O)O | 9.257
- benzyl: NCC(=O)OCCc1ccccc1 | NCC(=[OH+])OCCc1ccccc1 | 9.318